# Calculated electron affinities of radicals (isolated molecules, 298.15 K, machine-learned potential, ±3 kJ/mol)

| radical | anion | electron affinity (kJ/mol) |
| --- | --- | --- |
| CSc1cccc(C(=O)O[CH]C(N)=O)c1 | CSc1cccc(C(=O)O[CH-]C(N)=O)c1 | 176.2 |
| [CH2]S(=O)(=O)c1cccc(C(=O)OCSC)c1 | [CH2-]S(=O)(=O)c1cccc(C(=O)OCSC)c1 | 250.6 |
| CSCOC(=O)c1cccc([S])c1 | CSCOC(=O)c1cccc([S-])c1 | 257.7 |
| CSc1cccc(C(=O)OCC([NH])=O)c1 | CSc1cccc(C(=O)OCC([NH-])=O)c1 | 326.9 |